Bond dissociation enthalpy by substituent, computed (isolated molecules, 298.15 K, from a machine-learned potential, ±0.5 kcal/mol):

{"substituent": "methyl", "molecule": "Cc1cccc(C=O)c1", "product": "Cc1[c]c(C=O)ccc1 + [H]", "bond_dissociation_enthalpy_kcal_per_mol": 113.2}
{"substituent": "phenyl", "molecule": "O=Cc1cccc(-c2ccccc2)c1", "product": "O=Cc1[c]c(-c2ccccc2)ccc1 + [H]", "bond_dissociation_enthalpy_kcal_per_mol": 113.3}
{"substituent": "aminomethyl", "molecule": "NCc1cccc(C=O)c1", "product": "NCc1[c]c(C=O)ccc1 + [H]", "bond_dissociation_enthalpy_kcal_per_mol": 113.4}
{"substituent": "tert-butyl", "molecule": "CC(C)(C)c1cccc(C=O)c1", "product": "CC(C)(C)c1[c]c(C=O)ccc1 + [H]", "bond_dissociation_enthalpy_kcal_per_mol": 113.5}
{"substituent": "methoxycarbonyl", "molecule": "COC(=O)c1cccc(C=O)c1", "product": "COC(=O)c1[c]c(C=O)ccc1 + [H]", "bond_dissociation_enthalpy_kcal_per_mol": 114.4}
{"substituent": "propynyl", "molecule": "CC#Cc1cccc(C=O)c1", "product": "CC#Cc1[c]c(C=O)ccc1 + [H]", "bond_dissociation_enthalpy_kcal_per_mol": 114.5}
{"substituent": "ethynyl", "molecule": "C#Cc1cccc(C=O)c1", "product": "C#Cc1[c]c(C=O)ccc1 + [H]", "bond_dissociation_enthalpy_kcal_per_mol": 114.7}
{"substituent": "bromo", "molecule": "O=Cc1cccc(Br)c1", "product": "O=Cc1[c]c(Br)ccc1 + [H]", "bond_dissociation_enthalpy_kcal_per_mol": 114.7}

{"substituent": "ethynyl", "molecule": "C#CCC(O)OC", "product": "C#C[CH]C(O)OC + [H]", "bond_dissociation_enthalpy_kcal_per_mol": 91.6}
{"substituent": "4-pyridyl", "molecule": "COC(O)Cc1ccncc1", "product": "COC(O)[CH]c1ccncc1 + [H]", "bond_dissociation_enthalpy_kcal_per_mol": 94.6}
{"substituent": "2-oxopropyl", "molecule": "COC(O)CCC(C)=O", "product": "COC(O)[CH]CC(C)=O + [H]", "bond_dissociation_enthalpy_kcal_per_mol": 99.5}
{"substituent": "cyclobutyl", "molecule": "COC(O)CC1CCC1", "product": "COC(O)[CH]C1CCC1 + [H]", "bond_dissociation_enthalpy_kcal_per_mol": 99.7}
{"substituent": "methyl", "molecule": "CCC(O)OC", "product": "C[CH]C(O)OC + [H]", "bond_dissociation_enthalpy_kcal_per_mol": 100.0}
{"substituent": "benzyl", "molecule": "COC(O)CCc1ccccc1", "product": "COC(O)[CH]Cc1ccccc1 + [H]", "bond_dissociation_enthalpy_kcal_per_mol": 100.5}
{"substituent": "bromo", "molecule": "COC(O)CBr", "product": "COC(O)[CH]Br + [H]", "bond_dissociation_enthalpy_kcal_per_mol": 101.0}
{"substituent": "propargyl", "molecule": "C#CCCC(O)OC", "product": "C#CC[CH]C(O)OC + [H]", "bond_dissociation_enthalpy_kcal_per_mol": 101.7}

{"substituent": "tert-butyl", "molecule": "C=Cc1ccc(C(C)(C)C)cn1", "product": "C=Cc1c[c]c(C(C)(C)C)cn1 + [H]", "bond_dissociation_enthalpy_kcal_per_mol": 110.9}
{"substituent": "H", "molecule": "C=Cc1ccccn1", "product": "C=Cc1c[c]ccn1 + [H]", "bond_dissociation_enthalpy_kcal_per_mol": 112.0}
{"substituent": "aminomethyl", "molecule": "C=Cc1ccc(CN)cn1", "product": "C=Cc1c[c]c(CN)cn1 + [H]", "bond_dissociation_enthalpy_kcal_per_mol": 112.1}
{"substituent": "benzyl", "molecule": "C=Cc1ccc(Cc2ccccc2)cn1", "product": "C=Cc1c[c]c(Cc2ccccc2)cn1 + [H]", "bond_dissociation_enthalpy_kcal_per_mol": 112.3}
{"substituent": "acetoxy", "molecule": "C=Cc1ccc(OC(C)=O)cn1", "product": "C=Cc1c[c]c(OC(C)=O)cn1 + [H]", "bond_dissociation_enthalpy_kcal_per_mol": 113.1}
{"substituent": "ethynyl", "molecule": "C#Cc1ccc(C=C)nc1", "product": "C#Cc1[c]cc(C=C)nc1 + [H]", "bond_dissociation_enthalpy_kcal_per_mol": 113.4}
{"substituent": "carboxy", "molecule": "C=Cc1ccc(C(=O)O)cn1", "product": "C=Cc1c[c]c(C(=O)O)cn1 + [H]", "bond_dissociation_enthalpy_kcal_per_mol": 113.5}
{"substituent": "acetamido", "molecule": "C=Cc1ccc(NC(C)=O)cn1", "product": "C=Cc1c[c]c(NC(C)=O)cn1 + [H]", "bond_dissociation_enthalpy_kcal_per_mol": 113.6}